# Bond lengths and angles (computed, isolated molecules, atoms numbered as in the SMILES, hydrogens last)

## CS(=O)(=O)COc1cccc(-c2ccccc2)c1

| bond | length (Å) |
| --- | --- |
| C1-S2 | 1.763 |
| S2=O3 | 1.434 |
| S2=O4 | 1.433 |
| S2-C5 | 1.799 |
| C5-O6 | 1.396 |
| O6-C7 | 1.381 |
| C7:C8 | 1.388 |
| C8:C9 | 1.393 |
| C9:C10 | 1.386 |
| C10:C11 | 1.399 |
| C11-C12 | 1.479 |
| C12:C13 | 1.397 |
| C13:C14 | 1.389 |
| C14:C15 | 1.391 |
| C15:C16 | 1.391 |
| C16:C17 | 1.390 |
| C11:C18 | 1.393 |
| C18:C7 | 1.390 |
| C17:C12 | 1.397 |
| C1-H19 | 1.086 |
| C1-H20 | 1.086 |
| C1-H21 | 1.087 |
| C5-H22 | 1.089 |
| C5-H23 | 1.091 |
| C8-H24 | 1.079 |
| C9-H25 | 1.081 |
| C10-H26 | 1.081 |
| C13-H27 | 1.081 |
| C14-H28 | 1.081 |
| C15-H29 | 1.080 |
| C16-H30 | 1.081 |
| C17-H31 | 1.082 |
| C18-H32 | 1.081 |

| angle | value (degrees) |
| --- | --- |
| C1-S2-O3 | 109.4 |
| C1-S2-O4 | 108.1 |
| C1-S2-C5 | 102.6 |
| O3-S2-O4 | 120.4 |
| O3-S2-C5 | 105.8 |
| O4-S2-C5 | 109.1 |
| S2-C5-O6 | 112.9 |
| C5-O6-C7 | 118.8 |
| O6-C7-C8 | 124.1 |
| O6-C7-C18 | 114.7 |
| C8-C7-C18 | 121.2 |
| C7-C8-C9 | 118.3 |
| C8-C9-C10 | 121.2 |
| C9-C10-C11 | 120.2 |

## O=S(=O)(Nc1c[nH]cn1)c1nnon1

| bond | length (Å) |
| --- | --- |
| O1=S2 | 1.416 |
| S2=O3 | 1.416 |
| S2-N4 | 1.621 |
| N4-C5 | 1.411 |
| C5:C6 | 1.367 |
| C6:N7 | 1.376 |
| N7:C8 | 1.354 |
| C8:N9 | 1.315 |
| S2-C10 | 1.773 |
| C10:N11 | 1.381 |
| N11:N12 | 1.251 |
| N12:O13 | 1.403 |
| O13:N14 | 1.350 |
| N9:C5 | 1.365 |
| N14:C10 | 1.297 |
| N4-H15 | 1.012 |
| C6-H16 | 1.072 |
| N7-H17 | 1.003 |
| C8-H18 | 1.075 |

| angle | value (degrees) |
| --- | --- |
| O1-S2-O3 | 123.7 |
| O1-S2-N4 | 107.1 |
| O1-S2-C10 | 106.8 |
| O3-S2-N4 | 108.6 |
| O3-S2-C10 | 105.7 |
| N4-S2-C10 | 103.2 |
| S2-N4-C5 | 120.2 |
| N4-C5-C6 | 129.1 |
| N4-C5-N9 | 119.0 |
| C6-C5-N9 | 111.9 |
| C5-C6-N7 | 103.8 |
| C6-N7-C8 | 108.0 |
| N7-C8-N9 | 111.6 |
| C8-N9-C5 | 104.6 |

## CC(=O)NCC(=O)/C=C\COC(C)=O

| bond | length (Å) |
| --- | --- |
| C1-C2 | 1.508 |
| C2=O3 | 1.220 |
| C2-N4 | 1.361 |
| N4-C5 | 1.444 |
| C5-C6 | 1.519 |
| C6=O7 | 1.213 |
| C6-C8 | 1.489 |
| C8=C9 | 1.335 |
| C9-C10 | 1.495 |
| C10-O11 | 1.449 |
| O11-C12 | 1.339 |
| C12-C13 | 1.499 |
| C12=O14 | 1.209 |
| C1-H15 | 1.088 |
| C1-H16 | 1.087 |
| C1-H17 | 1.088 |
| N4-H18 | 1.008 |
| C5-H19 | 1.091 |
| C5-H20 | 1.087 |
| C8-H21 | 1.084 |
| C9-H22 | 1.084 |
| C10-H23 | 1.087 |
| C10-H24 | 1.084 |
| C13-H25 | 1.086 |
| C13-H26 | 1.084 |
| C13-H27 | 1.089 |

| angle | value (degrees) |
| --- | --- |
| C1-C2-O3 | 122.1 |
| C1-C2-N4 | 115.1 |
| O3-C2-N4 | 122.8 |
| C2-N4-C5 | 121.0 |
| N4-C5-C6 | 111.5 |
| C5-C6-O7 | 121.6 |
| C5-C6-C8 | 115.4 |
| O7-C6-C8 | 123.0 |
| C6-C8-C9 | 123.1 |
| C8-C9-C10 | 125.1 |
| C9-C10-O11 | 109.5 |
| C10-O11-C12 | 115.6 |
| O11-C12-C13 | 111.3 |
| O11-C12-O14 | 123.7 |